Computed conformers (gas phase, atoms numbered as in the SMILES, hydrogens last, ±0.1 kcal/mol)

O=C(Nc1ccccn1)[C@@H]1CCCSC1

| conformer | shape | relative energy (kcal/mol) |
| --- | --- | --- |
| 1 | O1-C2-N3-C4 -1°; C2-N3-C4-C5 1°; O1-C2-C10-C11 67°; C2 on C10 equatorial | 0.00 |
| 2 | O1-C2-N3-C4 -1°; C2-N3-C4-C5 -1°; O1-C2-C10-C11 58°; C2 on C10 equatorial | 0.00 |
| 3 | O1-C2-N3-C4 0°; C2-N3-C4-C5 0°; O1-C2-C10-C11 -119°; C2 on C10 equatorial | 1.64 |
| 4 | O1-C2-N3-C4 -1°; C2-N3-C4-C5 0°; O1-C2-C10-C11 168°; C2 on C10 axial | 1.78 |
| 5 | O1-C2-N3-C4 175°; C2-N3-C4-C5 -178°; O1-C2-C10-C11 102°; C2 on C10 equatorial | 4.16 |

CNc1cccc(C(=O)c2cncnc2)c1

| conformer | shape | relative energy (kcal/mol) |
| --- | --- | --- |
| 1 | C1-N2-C3-C4 -166°; C6-C7-C8-O9 153°; C7-C8-C10-C11 -34° | 0.00 |
| 2 | C1-N2-C3-C4 168°; C6-C7-C8-O9 154°; C7-C8-C10-C11 -35° | 0.06 |
| 3 | C1-N2-C3-C4 17°; C6-C7-C8-O9 -152°; C7-C8-C10-C11 -152° | 0.21 |
| 4 | C1-N2-C3-C4 166°; C6-C7-C8-O9 28°; C7-C8-C10-C11 -151° | 0.45 |
| 5 | C1-N2-C3-C4 17°; C6-C7-C8-O9 27°; C7-C8-C10-C11 -151° | 0.65 |

C=CC/C(O)=C/C(N)=O

| conformer | shape | relative energy (kcal/mol) |
| --- | --- | --- |
| 1 | C1-C2-C3-C4 116°; C2-C3-C4-O5 167°; C3-C4-O5-H15 179°; C4-C6-C7-N8 180°; C6-C7-N8-H17 -4°; hydrogen bond O5-H···O9 1.66 Å | 0.00 |
| 2 | C1-C2-C3-C4 125°; C2-C3-C4-O5 64°; C3-C4-O5-H15 -179°; C4-C6-C7-N8 180°; C6-C7-N8-H17 5°; hydrogen bond O5-H···O9 1.66 Å | 0.23 |
| 3 | C1-C2-C3-C4 119°; C2-C3-C4-O5 -71°; C3-C4-O5-H15 179°; C4-C6-C7-N8 179°; C6-C7-N8-H17 -177°; hydrogen bond O5-H···O9 1.67 Å | 0.83 |
| 4 | C1-C2-C3-C4 3°; C2-C3-C4-O5 77°; C3-C4-O5-H15 -179°; C4-C6-C7-N8 180°; C6-C7-N8-H17 177°; hydrogen bond O5-H···O9 1.66 Å | 1.03 |